**Enthalpies of homolysis (calculated, gas phase, 298.15 K, from a machine-learned potential, ±3 kJ/mol)**

CC(C)C(=CC(F)(F)F)c1snnc1C(=O)O:

bond: radicals formed, enthalpy of homolysis (kJ/mol)
C-C: CC(C)[C]=CC(F)(F)F + O=C(O)c1[c]snn1, 496.3
C-H: CC(C)C(=[C]C(F)(F)F)c1snnc1C(=O)O + [H] (hydrogen atom), 475.3
C-F: CC(C)C(=C[C](F)F)c1snnc1C(=O)O + [F] (fluorine atom), 468.7
O-H: CC(C)C(=CC(F)(F)F)c1snnc1C([O])=O + [H] (hydrogen atom), 468.0
C-O: CC(C)C(=CC(F)(F)F)c1snnc1[C]=O + [OH] (hydroxyl radical), 460.2
C-C: CC(C)C(=CC(F)(F)F)c1[c]nns1 + O=[C]O, 447.6
C-C: [CH]=C(c1snnc1C(=O)O)C(C)C + F[C](F)F, 446.6
C-H: [CH2]C(C)C(=CC(F)(F)F)c1snnc1C(=O)O + [H] (hydrogen atom), 423.9
C-C: C[CH]C (isopropyl radical) + O=C(O)c1nnsc1[C]=CC(F)(F)F, 379.1
C-H: C[C](C)C(=CC(F)(F)F)c1snnc1C(=O)O + [H] (hydrogen atom), 352.6
C-C: [CH3] (methyl radical) + C[CH]C(=CC(F)(F)F)c1snnc1C(=O)O, 320.5

CC(=O)c1nc2ccc(C(F)(F)F)cc2[nH]1:

C-F: CC(=O)c1nc2ccc([C](F)F)cc2[nH]1 + [F] (fluorine atom), 496.3
C-H: CC(=O)c1nc2ccc(C(F)(F)F)[c]c2[nH]1 + [H] (hydrogen atom), 483.0
C-H: CC(=O)c1nc2[c]cc(C(F)(F)F)cc2[nH]1 + [H] (hydrogen atom), 482.4
C-H: CC(=O)c1nc2c[c]c(C(F)(F)F)cc2[nH]1 + [H] (hydrogen atom), 479.4
C-C: CC(=O)c1nc2cc[c]cc2[nH]1 + F[C](F)F, 463.8
N-H: CC(=O)C1=Nc2ccc(C(F)(F)F)cc2[N]1 + [H] (hydrogen atom), 451.0
C-C: C[C]=O (acetyl radical) + FC(F)(F)c1ccc2n[c][nH]c2c1, 438.8
C-H: [CH2]C(=O)c1nc2ccc(C(F)(F)F)cc2[nH]1 + [H] (hydrogen atom), 399.2
C-C: [CH3] (methyl radical) + O=[C]c1nc2ccc(C(F)(F)F)cc2[nH]1, 383.2